Bonds broken and formed (calculated, gas phase, 298.15 K, bond dissociation enthalpies in kJ/mol, ±3 kJ/mol)

C=CCCN(C)C=Cc1cccs1 + chlorine, ClCl → C=CCCN(C=Cc1cccs1)CCl + hydrogen chloride, Cl
Broken: C-H in C=CCCN(C)C=Cc1cccs1 376.6, Cl-Cl in chlorine, ClCl 242.0
Formed: C-Cl in C=CCCN(C=Cc1cccs1)CCl 320.1, H-Cl in hydrogen chloride, Cl 431.1
ΔH = 618.6 - 751.2 = -132.6 kJ/mol